Vibrations of C#Cc1ccc2ccc3cccnc3c2c1, C15H9N (computed, gas phase, harmonic):

Frequencies (harmonic, cm-1): 69, 102, 108, 147, 236, 242, 245, 379, 383, 419, 432, 448, 453, 532, 533, 548, 574, 620, 634, 637, 658, 674, 730, 734, 774, 784, 816, 838, 860, 897, 911, 944, 966, 977, 986, 998, 1048, 1072, 1114, 1155, 1166, 1195, 1210, 1233, 1248, 1290, 1323, 1332, 1382, 1428, 1445, 1459, 1485, 1532, 1547, 1606, 1639, 1657, 1666, 2164, 3168, 3174, 3180, 3181, 3192, 3207, 3210, 3222, 3463
Zero-point energy: 119.6 kcal/mol
Entropy at 298.15 K (vibrations below 60 cm^-1 counted as 60): 441.9 J/(mol K)
Rotational constants (GHz): 1.114, 0.384, 0.286